Computed bond dissociation enthalpy by substituent (gas phase, 298.15 K, ±2 kJ/mol)

substituent,molecule,product,bond dissociation enthalpy (kJ/mol)
tert-butyl,CC(C)(C)c1ccc2nc[nH]c2c1,CC(C)(C)c1[c]c2[nH]cnc2cc1 + [H],469
cyclopropyl,c1nc2ccc(C3CC3)cc2[nH]1,[c]1c(C2CC2)ccc2nc[nH]c12 + [H],473
vinyl,C=Cc1ccc2nc[nH]c2c1,C=Cc1[c]c2[nH]cnc2cc1 + [H],474
ethyl,CCc1ccc2nc[nH]c2c1,CCc1[c]c2[nH]cnc2cc1 + [H],474
aminomethyl,NCc1ccc2nc[nH]c2c1,NCc1[c]c2[nH]cnc2cc1 + [H],475
benzyl,c1ccc(Cc2ccc3nc[nH]c3c2)cc1,[c]1c(Cc2ccccc2)ccc2nc[nH]c12 + [H],475
mercapto,Sc1ccc2nc[nH]c2c1,Sc1[c]c2[nH]cnc2cc1 + [H],476
amino,Nc1ccc2nc[nH]c2c1,Nc1[c]c2[nH]cnc2cc1 + [H],477
methylthio,CSc1ccc2nc[nH]c2c1,CSc1[c]c2[nH]cnc2cc1 + [H],477
methylsulfonyl,CS(=O)(=O)c1ccc2nc[nH]c2c1,CS(=O)(=O)c1[c]c2[nH]cnc2cc1 + [H],483
fluoro,Fc1ccc2nc[nH]c2c1,Fc1[c]c2[nH]cnc2cc1 + [H],485
nitro,O=[N+]([O-])c1ccc2nc[nH]c2c1,O=[N+]([O-])c1[c]c2[nH]cnc2cc1 + [H],486

substituent,molecule,product,bond dissociation enthalpy (kJ/mol)
dimethylamino,CN(C)c1cccc2cc(CN)[nH]c12,CN(C)c1c[c]cc2cc(CN)[nH]c12 + [H],471
amino,NCc1cc2cccc(N)c2[nH]1,NCc1cc2c[c]cc(N)c2[nH]1 + [H],472
isopropyl,CC(C)c1cccc2cc(CN)[nH]c12,CC(C)c1c[c]cc2cc(CN)[nH]c12 + [H],472
vinyl,C=Cc1cccc2cc(CN)[nH]c12,C=Cc1c[c]cc2cc(CN)[nH]c12 + [H],473
bromo,NCc1cc2cccc(Br)c2[nH]1,NCc1cc2c[c]cc(Br)c2[nH]1 + [H],473
ethynyl,C#Cc1cccc2cc(CN)[nH]c12,C#Cc1c[c]cc2cc(CN)[nH]c12 + [H],473
carbamoyl,NCc1cc2cccc(C(N)=O)c2[nH]1,NCc1cc2c[c]cc(C(N)=O)c2[nH]1 + [H],473
acetyl,CC(=O)c1cccc2cc(CN)[nH]c12,CC(=O)c1c[c]cc2cc(CN)[nH]c12 + [H],474
fluoro,NCc1cc2cccc(F)c2[nH]1,NCc1cc2c[c]cc(F)c2[nH]1 + [H],474
methoxycarbonyl,COC(=O)c1cccc2cc(CN)[nH]c12,COC(=O)c1c[c]cc2cc(CN)[nH]c12 + [H],474
trifluoromethyl,NCc1cc2cccc(C(F)(F)F)c2[nH]1,NCc1cc2c[c]cc(C(F)(F)F)c2[nH]1 + [H],475
cyano,N#Cc1cccc2cc(CN)[nH]c12,N#Cc1c[c]cc2cc(CN)[nH]c12 + [H],475